**Isomers (calculated, gas phase, 298.15 K)**

C17H32N4O (±4 kJ/mol):

| isomer | relative enthalpy (kJ/mol) |
| --- | --- |
| CC(C)[C@]1(CC(=O)[C@H]2CCNC2)NCN[C@@H]2NCCCC[C@H]21 | 71 |
| CC(=O)N[C@H]1NC[C@H]2C[C@@H](N(C)C)C[C@]23C[C@@H](N(C)C)C[C@H]13 | 0 |
| C(=N\[C@H]1CCCCOCN1)/[C@H]1CCCC[C@H]2CCCN[C@H]2N1 | 137 |
| C[C@H](CC#CN(C)C)N(C)[C@H]1C[C@@H](CO)[C@]2(C)CNC[C@@H]2N1 | 292 |

C6H8N2O2 (±1.9 kJ/mol):

| isomer | relative enthalpy (kJ/mol) |
| --- | --- |
| CCc1nc(C(N)=O)co1 | 0 |
| CC(=O)Nc1nc(C)co1 | 24 |
| CN(C)c1nc(C=O)co1 | 135 |